# Enthalpies of homolysis (calculated, gas phase, 298.15 K, some bonds left out, from a machine-learned potential, ±0.02 eV)

## CC(=O)OCO[SiH2]S(C)=O

bond: radicals formed | enthalpy of homolysis (eV)
- C-C: [CH3] + CS(=O)[SiH2]OCO[C]=O | 4.167
- C-O: C[C]=O + CS(=O)[SiH2]OC[O] | 4.229
- C-O: CC([O])=O + [CH2]O[SiH2]S(C)=O | 4.018
- C-O: [CH2]OC(C)=O + CS(=O)[SiH2][O] | 3.561
- O-Si: CC(=O)OC[O] + CS(=O)[SiH2] | 4.946
- S-Si: CC(=O)OCO[SiH2] + C[S]=O | 2.341
- C-S: CC(=O)OCO[SiH2][S]=O + [CH3] | 2.282
- C-H: [CH2]C(=O)OCO[SiH2]S(C)=O + [H] | 4.308
- C-H: CC(=O)O[CH]O[SiH2]S(C)=O + [H] | 4.270
- Si-H: CC(=O)OCO[SiH]S(C)=O + [H] | 3.933
- C-H: [CH2]S(=O)[SiH2]OCOC(C)=O + [H] | 4.254

## COCC(C)OC(=O)COC(F)(F)F

- C-O: [CH3] + CC(C[O])OC(=O)COC(F)(F)F | 3.645
- C-O: C[O] + [CH2]C(C)OC(=O)COC(F)(F)F | 3.740
- C-C: [CH2]OC + C[CH]OC(=O)COC(F)(F)F | 3.729
- C-C: COC[CH]OC(=O)COC(F)(F)F + [CH3] | 3.976
- C-O: C[CH]COC + [O]C(=O)COC(F)(F)F | 4.044
- C-O: COCC(C)[O] + O=[C]COC(F)(F)F | 4.344
- C-C: COCC(C)O[C]=O + [CH2]OC(F)(F)F | 3.866
- C-O: [CH2]C(=O)OC(C)COC + [O]C(F)(F)F | 3.930
- C-O: COCC(C)OC(=O)C[O] + F[C](F)F | 4.519
- C-F: COCC(C)OC(=O)CO[C](F)F + [F] | 5.527
- C-H: [CH2]OCC(C)OC(=O)COC(F)(F)F + [H] | 4.195
- C-H: CO[CH]C(C)OC(=O)COC(F)(F)F + [H] | 4.093
- C-H: COC[C](C)OC(=O)COC(F)(F)F + [H] | 4.341
- C-H: [CH2]C(COC)OC(=O)COC(F)(F)F + [H] | 4.481
- C-H: COCC(C)OC(=O)[CH]OC(F)(F)F + [H] | 4.035

## O=C1CC(Cl)CN1F

- C-Cl: O=C1C[CH]CN1F + [Cl] | 3.551
- F-N: O=C1CC(Cl)C[N]1 + [F] | 3.005
- C-H: O=C1[CH]C(Cl)CN1F + [H] | 4.152
- C-H: O=C1C[C](Cl)CN1F + [H] | 4.193
- C-H: O=C1CC(Cl)[CH]N1F + [H] | 4.087

## O=CC(=O)[N+](=O)[O-]

- C-H: O=[C]C(=O)[N+](=O)[O-] + [H] | 3.516
- C-N: O=[C]C=O + O=[N+][O-] | 1.806

## O=[N+]([O-])c1cc(-c2ccc(F)cc2)on1

- C-C: O=[N+]([O-])c1c[c]on1 + Fc1cc[c]cc1 | 5.579
- C-F: O=[N+]([O-])c1cc(-c2cc[c]cc2)on1 + [F] | 5.489
- C-H: O=[N+]([O-])c1[c]c(-c2ccc(F)cc2)on1 + [H] | 5.350
- C-H: O=[N+]([O-])c1cc(-c2[c]cc(F)cc2)on1 + [H] | 4.970
- C-H: O=[N+]([O-])c1cc(-c2c[c]c(F)cc2)on1 + [H] | 5.026
- C-N: O=[N+][O-] + Fc1ccc(-c2c[c]no2)cc1 | 3.000

## C=CCOCN(C)C

- C-C: [CH]=C + [CH2]OCN(C)C | 4.184
- C-O: [CH2]C=C + CN(C)C[O] | 3.032
- C-O: C=CC[O] + [CH2]N(C)C | 3.545
- C-N: [CH2]OCC=C + C[N]C | 3.494
- C-N: C=CCOC[N]C + [CH3] | 3.471
- C-H: [CH]=CCOCN(C)C + [H] | 4.834
- C-H: C=[C]COCN(C)C + [H] | 4.749
- C-H: C=C[CH]OCN(C)C + [H] | 3.476
- C-H: C=CCO[CH]N(C)C + [H] | 4.060
- C-H: [CH2]N(C)COCC=C + [H] | 4.003

## COCC=NCS(C)(=O)=O

- C-O: [CH3] + CS(=O)(=O)CN=CC[O] | 3.671
- C-O: C[O] + [CH2]C=NCS(C)(=O)=O | 3.172
- C-C: [CH2]OC + [CH]=NCS(C)(=O)=O | 3.849
- C-N: COCC=[N] + [CH2]S(C)(=O)=O | 3.385
- C-S: [CH2]N=CCOC + C[S](=O)=O | 2.616
- C-S: COCC=NC[S](=O)=O + [CH3] | 3.171
- C-H: [CH2]OCC=NCS(C)(=O)=O + [H] | 4.222
- C-H: CO[CH]C=NCS(C)(=O)=O + [H] | 3.537
- C-H: COC[C]=NCS(C)(=O)=O + [H] | 4.315
- C-H: COCC=N[CH]S(C)(=O)=O + [H] | 4.068
- C-H: [CH2]S(=O)(=O)CN=CCOC + [H] | 4.539